# Computed heats of reaction (isolated molecules, 298.15 K, ±0.7 kcal/mol)

| reaction | heat of reaction (kcal/mol) | ΔG (kcal/mol) |
| --- | --- | --- |
| CS(=O)(=O)CC(=O)OCF + chlorine, ClCl → CS(=O)(=O)C(Cl)C(=O)OCF + hydrogen chloride, Cl | -21.6 | -21.0 |
| CS(=O)(=O)CC(=O)OCF + chlorine, ClCl → O=C(CS(=O)(=O)CCl)OCF + hydrogen chloride, Cl | -21.1 | -20.5 |
| CS(=O)(=O)CC(=O)OCF + methane, C → CCS(C)(=O)=O + O=COCF | 5.8 | 3.5 |
| CS(=O)(=O)CC(=O)OCF + methane, C → CC(=O)OCF + dimethyl sulfone, CS(C)(=O)=O | -1.4 | -3.8 |
| CC(=O)Nc1cccc(C(C)C)n1 + chlorine, ClCl → CC(=O)Nc1cccc(C(C)(C)Cl)n1 + hydrogen chloride, Cl | -30.5 | -29.3 |
| CC(=O)Nc1cccc(C(C)C)n1 + water, O → acetic acid, CC(=O)O + CC(C)c1cccc(N)n1 | 1.7 | 0.4 |
| CC(=O)Nc1cccc(C(C)C)n1 + nitric acid, O[N+](=O)[O-] → CC(=O)Nc1ccc([N+](=O)[O-])c(C(C)C)n1 + water, O | -26.6 | -24.9 |
| CC(=O)Nc1cccc(C(C)C)n1 + chlorine, ClCl → CC(=O)Nc1cc(Cl)cc(C(C)C)n1 + hydrogen chloride, Cl | -29.4 | -28.9 |
| C#CCCC(C)C(=O)OC + methane, C → C#CCCCC(=O)OC + ethane, CC | 3.6 | 2.6 |
| C#CCCC(C)C(=O)OC + water, O → C#CCCC(C)C(=O)O + methanol, CO | 5.0 | 3.7 |
| C#CCCC(C)C(=O)OC + chlorine, ClCl → C#CCC(Cl)C(C)C(=O)OC + hydrogen chloride, Cl | -29.2 | -28.4 |
| C#CCCC(C)C(=O)OC + chlorine, ClCl → C#CCCC(C)(Cl)C(=O)OC + hydrogen chloride, Cl | -27.4 | -26.5 |